# Computed reaction thermochemistry (gas phase, 298.15 K, from a machine-learned potential, ±0.5 kcal/mol)

reaction	type	ΔH (kcal/mol)
CC(Br)C(Br)CO = C=CC(Br)CO + hydrogen bromide (Br)	reverse of the addition of hydrogen bromide to the C=C bond	18.6
ammonia (N) + O=C(O)CO[SiH2]O = NC(=O)CO[SiH2]O + water (O)	reverse of the hydrolysis of the C(=O)-N bond	-2.0
COC1CNC(Cl)C1 + hydrogen chloride (Cl) = COC1CCNC1 + chlorine (ClCl)	reverse of the chlorination of a saturated carbon	35.1
C=CCC(N)(O)Br + water (O) = NC(O)(Br)CCCO	reverse of the loss of water	-12.8